Calculated positions (Å), relaxed molecules. Atoms in no particular order

| atom | x (Å) | y (Å) | z (Å) |
| --- | --- | --- | --- |
| H1 | -3.305 | -1.618 | 0.714 |
| C2 | 1.047 | -0.818 | 0.280 |
| C3 | -0.159 | -0.649 | 0.841 |
| C4 | 1.629 | 1.417 | -0.892 |
| H5 | 2.273 | 0.870 | 1.054 |
| H6 | 1.132 | 0.183 | -2.550 |
| C7 | -1.304 | -1.545 | 1.150 |
| H8 | -1.521 | -1.493 | 2.217 |
| H9 | 0.072 | 1.169 | 2.085 |
| C10 | 1.440 | 0.643 | 0.390 |
| H11 | -0.661 | 1.482 | 0.499 |
| N12 | -2.496 | -1.081 | 0.435 |
| H13 | -0.277 | 0.832 | -1.730 |
| O14 | 2.469 | 2.287 | -0.979 |
| H15 | 1.572 | -1.680 | -0.110 |
| H16 | 0.725 | 1.894 | -2.762 |
| H17 | -1.019 | -2.578 | 0.923 |
| C18 | 0.734 | 1.071 | -2.056 |
| H19 | -2.376 | -1.224 | -0.560 |
| C20 | 0.025 | 0.839 | 1.049 |

Bonds of each atom but hydrogen, with their lengths:
C2: C3 1.341, C10 1.517, H15 1.082
C3: C2 1.341, C7 1.486, C20 1.514
C4: C10 1.509, O14 1.212, C18 1.509
C7: C3 1.486, H8 1.090, N12 1.465, H17 1.095
C10: C2 1.517, C4 1.509, H5 1.089, C20 1.573
N12: H1 1.010, C7 1.465, H19 1.012
O14: C4 1.212
C18: C4 1.509, H6 1.091, H13 1.089, H16 1.084
C20: C3 1.514, H9 1.088, C10 1.573, H11 1.089

Double bonds: C2=C3, C4=O14

SMILES: CC(=O)[C@@H]1C=C(CN)C1

Atoms in the order of the SMILES: C18, C4, O14, C10, C2, C3, C7, N12, C20

| atom | x (Å) | y (Å) | z (Å) |
| --- | --- | --- | --- |
| H1 | -4.130 | 1.180 | -0.191 |
| N2 | -2.109 | 1.067 | 0.281 |
| C3 | 3.482 | -2.178 | 0.837 |
| C4 | -1.866 | 2.485 | 0.418 |
| H5 | -1.286 | 2.893 | -0.416 |
| H6 | 0.123 | -2.178 | 0.960 |
| H7 | -3.618 | 2.121 | -3.722 |
| C8 | 3.733 | -0.823 | 0.691 |
| O9 | 4.355 | -4.298 | 1.042 |
| H10 | 2.033 | -3.732 | 1.057 |
| C11 | 1.334 | -0.411 | 0.684 |
| C12 | -1.035 | 0.219 | 0.315 |
| C13 | 1.126 | -1.790 | 0.856 |
| C14 | -3.232 | 0.690 | -0.566 |
| H15 | -2.153 | 0.605 | -2.490 |
| H16 | 0.524 | 1.594 | 0.676 |
| H17 | -1.298 | -0.816 | 0.131 |
| H18 | 4.751 | -0.471 | 0.634 |
| C19 | 2.188 | -2.673 | 0.924 |
| C20 | 2.658 | 0.048 | 0.617 |
| C21 | 0.249 | 0.554 | 0.573 |
| H22 | -4.671 | 2.337 | -2.219 |
| H23 | -2.822 | 3.002 | 0.460 |
| C24 | -3.020 | 1.048 | -2.008 |
| H25 | 2.841 | 1.106 | 0.495 |
| N26 | 4.607 | -3.107 | 0.915 |
| C27 | -3.808 | 1.880 | -2.687 |
| H28 | -1.326 | 2.673 | 1.345 |
| O29 | 5.737 | -2.642 | 0.846 |
| H30 | -3.371 | -0.387 | -0.460 |

Bonds of each atom but hydrogen, with their lengths:
N2: C4 1.445, C12 1.369, C14 1.456
C3: C8 1.386, C19 1.388, N26 1.461
C4: N2 1.445, H5 1.095, H23 1.088, H28 1.089
C8: C3 1.386, H18 1.079, C20 1.386
O9: N26 1.224
C11: C13 1.405, C20 1.403, C21 1.456
C12: N2 1.369, H17 1.084, C21 1.352
C13: H6 1.080, C11 1.405, C19 1.383
C14: H1 1.090, N2 1.456, C24 1.501, H30 1.091
C19: C3 1.388, H10 1.079, C13 1.383
C20: C8 1.386, C11 1.403, H25 1.081
C21: C11 1.456, C12 1.352, H16 1.081
C24: C14 1.501, H15 1.086, C27 1.332
N26: C3 1.461, O9 1.224, O29 1.224
C27: H7 1.080, H22 1.083, C24 1.332
O29: N26 1.224

Double bonds: O9=N26, C12=C21, C24=C27
Aromatic bonds: C3:C8, C3:C19, C8:C20, C11:C13, C11:C20, C13:C19

SMILES: C=CCN(C)/C=C/c1ccc([N+](=O)[O-])cc1

Atoms in the order of the SMILES: C27, C24, C14, N2, C4, C12, C21, C11, C13, C19, C3, N26, O9, O29, C8, C20

| atom | x (Å) | y (Å) | z (Å) |
| --- | --- | --- | --- |
| H1 | -0.382 | -5.930 | -2.218 |
| H2 | 1.428 | -4.281 | -2.015 |
| H3 | 0.353 | -0.182 | -0.124 |
| C4 | -0.719 | 6.118 | 2.580 |
| C5 | 0.515 | 5.608 | 2.102 |
| C6 | 0.434 | -4.024 | -1.670 |
| H7 | 3.372 | -0.151 | -0.830 |
| H8 | -2.765 | -6.312 | -2.110 |
| H9 | -3.822 | -5.218 | -1.435 |
| H10 | -2.775 | 5.342 | 2.710 |
| C11 | -1.740 | 5.222 | 2.437 |
| H12 | -3.102 | -3.140 | -0.446 |
| S13 | -1.206 | 3.759 | 1.721 |
| H14 | -1.307 | -1.501 | -0.245 |
| C15 | -1.874 | -4.652 | -1.352 |
| C16 | 2.451 | 0.277 | -0.448 |
| C17 | 0.419 | 4.331 | 1.601 |
| C18 | -1.086 | -2.467 | -0.681 |
| C19 | 1.287 | -0.573 | -0.506 |
| H20 | 2.277 | -2.186 | -1.388 |
| C21 | 0.214 | -2.760 | -1.114 |
| H22 | 3.447 | 2.061 | 0.016 |
| H23 | 0.412 | 1.796 | 0.605 |
| C24 | 2.495 | 1.542 | 0.033 |
| C25 | 1.493 | 3.538 | 1.046 |
| C26 | 1.326 | -1.822 | -1.012 |
| H27 | 2.462 | 4.025 | 1.023 |
| C28 | -0.585 | -4.958 | -1.788 |
| N29 | -2.893 | -5.603 | -1.407 |
| H30 | 1.448 | 6.152 | 2.122 |
| C31 | -2.109 | -3.390 | -0.794 |
| H32 | -0.846 | 7.100 | 3.009 |
| C33 | 1.381 | 2.279 | 0.576 |

Bonds of each atom but hydrogen, with their lengths:
C4: C5 1.418, C11 1.366, H32 1.079
C5: C4 1.418, C17 1.375, H30 1.080
C6: H2 1.083, C21 1.398, C28 1.387
C11: C4 1.366, H10 1.077, S13 1.714
S13: C11 1.714, C17 1.727
C15: C28 1.395, N29 1.395, C31 1.400
C16: H7 1.085, C19 1.442, C24 1.354
C17: C5 1.375, S13 1.727, C25 1.446
C18: H14 1.083, C21 1.401, C31 1.382
C19: H3 1.082, C16 1.442, C26 1.348
C21: C6 1.398, C18 1.401, C26 1.458
C24: C16 1.354, H22 1.084, C33 1.442
C25: C17 1.446, H27 1.085, C33 1.349
C26: C19 1.348, H20 1.085, C21 1.458
C28: H1 1.082, C6 1.387, C15 1.395
N29: H8 1.007, H9 1.006, C15 1.395
C31: H12 1.082, C15 1.400, C18 1.382
C33: H23 1.083, C24 1.442, C25 1.349

Double bonds: C16=C24, C19=C26, C25=C33
Aromatic bonds: C4:C5, C4:C11, C5:C17, C6:C21, C6:C28, C11:S13, S13:C17, C15:C28, C15:C31, C18:C21, C18:C31

SMILES: Nc1ccc(/C=C/C=C\C=C\c2cccs2)cc1

Atoms in the order of the SMILES: N29, C15, C28, C6, C21, C26, C19, C16, C24, C33, C25, C17, C5, C4, C11, S13, C18, C31